## Proton affinities (calculated, isolated molecules, 298.15 K, ±2 kJ/mol)

### NC(=O)C=C=CCF

ion formed,atom,proton affinity (kJ/mol)
NC(=[OH+])C=C=CCF,O,887.9

### CN(C)C(=O)CS(C)=O

ion formed,atom,proton affinity (kJ/mol)
CN(C)C(=[OH+])CS(C)=O,O,933.5
CN(C)C(=O)CS(C)=[OH+],O,933.0

### COC(=O)c1ccsc1

ion formed,atom,proton affinity (kJ/mol)
COC(=[OH+])c1ccsc1,O,847.7

### CC=CCC(=O)N=[N+]=[N-]

ion formed,atom,proton affinity (kJ/mol)
CC=CCC(=[OH+])N=[N+]=[N-],O,836.7

### 2-aminofuran, Nc1ccco1

ion formed,atom,proton affinity (kJ/mol)
[NH3+]c1ccco1,N,848.4